**Calculated conformers (isolated molecules, atoms numbered as in the SMILES, hydrogens last, from a machine-learned potential, ±0.4 kJ/mol)**

O=C(O[C@@]12CCCCC[C@H]1CCCC2)c1ccc(/C=N\O)s1

conformer,shape,relative energy (kJ/mol)
1,O1-C2-O3-C4 -1°; C2-O3-C4-C5 58°; O1-C2-C15-C16 -179°; C17-C18-C19-N20 -180°; C19-N20-O21-H45 180°; O3 on C4 axial; C5 on C4 equatorial; C9 on C10 equatorial,0.00
2,O1-C2-O3-C4 -1°; C2-O3-C4-C5 63°; O1-C2-C15-C16 179°; C17-C18-C19-N20 0°; C19-N20-O21-H45 -180°; O3 on C4 axial; C5 on C4 equatorial; C9 on C10 equatorial,0.88
3,O1-C2-O3-C4 -1°; C2-O3-C4-C5 58°; O1-C2-C15-C16 0°; C17-C18-C19-N20 -1°; C19-N20-O21-H45 -180°; O3 on C4 axial; C5 on C4 equatorial; C9 on C10 equatorial,2.57
4,O1-C2-O3-C4 1°; C2-O3-C4-C5 57°; O1-C2-C15-C16 2°; C17-C18-C19-N20 1°; C19-N20-O21-H45 -180°,16.48
5,O1-C2-O3-C4 1°; C2-O3-C4-C5 61°; O1-C2-C15-C16 -1°; C17-C18-C19-N20 0°; C19-N20-O21-H45 180°,18.57

O=C(O[C@@]12CCCCN[C@@H]1CCC2)c1ncccn1

conformer,shape,relative energy (kJ/mol)
1,O1-C2-O3-C4 -3°; C2-O3-C4-C5 65°; O1-C2-C14-N15 -44°,0.00
2,O1-C2-O3-C4 6°; C2-O3-C4-C5 58°; O1-C2-C14-N15 -135°,2.80
3,O1-C2-O3-C4 1°; C2-O3-C4-C5 67°; O1-C2-C14-N15 179°,4.52
4,O1-C2-O3-C4 -2°; C2-O3-C4-C5 173°; O1-C2-C14-N15 -2°,8.11

O=C(O[C@@]12CCCCN[C@H]1CCC2)c1ncccn1

conformer,shape,relative energy (kJ/mol)
1,O1-C2-O3-C4 4°; C2-O3-C4-C5 59°; O1-C2-C14-N15 -146°,0.00
2,O1-C2-O3-C4 0°; C2-O3-C4-C5 65°; O1-C2-C14-N15 -177°,5.17
3,O1-C2-O3-C4 2°; C2-O3-C4-C5 59°; O1-C2-C14-N15 29°,6.16
4,O1-C2-O3-C4 -6°; C2-O3-C4-C5 62°; O1-C2-C14-N15 -42°,10.95
5,O1-C2-O3-C4 -4°; C2-O3-C4-C5 -58°; O1-C2-C14-N15 -12°; hydrogen bond N9-H···O1 2.12 Å,16.61

O=C(O[C@@]12CCCCN[C@H]1CCCN2)c1ncon1

conformer,shape,relative energy (kJ/mol)
1,O1-C2-O3-C4 -2°; C2-O3-C4-C5 66°; O1-C2-C15-N16 2°; O3 on C4 axial; C5 on C4 equatorial; N9 on C10 equatorial,0.00
2,O1-C2-O3-C4 -2°; C2-O3-C4-C5 66°; O1-C2-C15-N16 -179°; O3 on C4 axial; C5 on C4 equatorial; N9 on C10 equatorial,5.18
3,O1-C2-O3-C4 -7°; C2-O3-C4-C5 71°; O1-C2-C15-N16 -9°; O3 on C4 axial; C5 on C4 equatorial; N9 on C10 equatorial; hydrogen bond N14-H···O1 2.30 Å,8.27
4,O1-C2-O3-C4 -8°; C2-O3-C4-C5 72°; O1-C2-C15-N16 161°; O3 on C4 axial; C5 on C4 equatorial; N9 on C10 equatorial,10.21

O=C(O[C@@]12CCCS[C@@H]1CC2)C1CCCCC1

conformer,shape,relative energy (kJ/mol)
1,O1-C2-O3-C4 -6°; C2-O3-C4-C5 -178°; O1-C2-C12-C13 17°; O3 on C4 axial; C11 on C4 axial; C10 on C9 axial; C2 on C12 axial,0.00
2,O1-C2-O3-C4 -2°; C2-O3-C4-C5 71°; O1-C2-C12-C13 -15°; O3 on C4 equatorial; C11 on C4 axial; C10 on C9 axial; C2 on C12 equatorial,6.09
3,O1-C2-O3-C4 1°; C2-O3-C4-C5 74°; O1-C2-C12-C13 -8°,7.83
4,O1-C2-O3-C4 0°; C2-O3-C4-C5 69°; O1-C2-C12-C13 107°; O3 on C4 equatorial; C11 on C4 axial; C10 on C9 axial; C2 on C12 equatorial,8.23
5,O1-C2-O3-C4 -2°; C2-O3-C4-C5 74°; O1-C2-C12-C13 132°,15.05

O=C(O[C@@]12CCCS[C@H]1CC2)C1CCCCC1

conformer,shape,relative energy (kJ/mol)
1,O1-C2-O3-C4 0°; C2-O3-C4-C5 73°; O1-C2-C12-C13 118°; O3 on C4 axial; C11 on C4 equatorial; C10 on C9 equatorial; C2 on C12 equatorial,0.00
2,O1-C2-O3-C4 -1°; C2-O3-C4-C5 73°; O1-C2-C12-C13 -62°; O3 on C4 axial; C11 on C4 equatorial; C10 on C9 equatorial; C2 on C12 equatorial,1.50
3,O1-C2-O3-C4 -2°; C2-O3-C4-C5 74°; O1-C2-C12-C13 12°,12.62
4,O1-C2-O3-C4 -6°; C2-O3-C4-C5 74°; O1-C2-C12-C13 -177°,18.14
5,O1-C2-O3-C4 2°; C2-O3-C4-C5 73°; O1-C2-C12-C13 89°,18.38